# Calculated isomers (isolated molecules, 298.15 K)

## C8H7FN2O2 (±0.2 kcal/mol)

isomer                         ΔH relative to the lowest isomer listed (kcal/mol)
O=[N+]([O-])/C=N/Cc1ccc(F)cc1  0.0
O=[N+]([O-])/C=N\Cc1ccc(F)cc1  1.1

## C7H8N6 (±0.6 kcal/mol)

isomer                  ΔH relative to the lowest isomer listed (kcal/mol)
Nc1ncnc(Nc2cc[nH]c2)n1  0.0
c1cncc(CNc2nnn[nH]2)c1  52.6
CN(c1cccnc1)c1nn[nH]n1  56.3
CN(C)c1ncc2cnnnc2n1     61.3
CN(c1cncnn1)c1cc[nH]n1  63.0

## C12H19ClN2O (±0.3 kcal/mol)

isomer                                     ΔH relative to the lowest isomer listed (kcal/mol)
C#CN1CC[C@@]2(OCC)[C@H](CN[C@]2(C)Cl)C1    0.0
C#CN1CC[C@@]2(OCC)[C@H](CN[C@@]2(C)Cl)C1   2.9
C#CN1CC[C@@]2(OCC)[C@@H](CN[C@@]2(C)Cl)C1  3.8
C#CN1CC[C@@]2(OCC)[C@@H](CN[C@]2(C)Cl)C1   7.3